Computed electron affinities of radicals (isolated molecules, 298.15 K, from a machine-learned potential, ±2 kJ/mol)

radical: anion, electron affinity (kJ/mol)
CS[CH]C(=O)OCOC(C)=O: CS[CH-]C(=O)OCOC(C)=O, 199.5
[CH2]C(=O)OCOC(=O)CSC: [CH2-]C(=O)OCOC(=O)CSC, 229.5
CS[CH]C(=O)OCS: CS[CH-]C(=O)OCS, 196.3
CSCC(=O)OC[S]: CSCC(=O)OC[S-], 248.8
CS[CH]C(=O)OC[N+](=O)[O-]: CS[CH-]C(=O)OC[N+](=O)[O-], 225.1